# Calculated electron affinities of radicals (gas phase, 298.15 K, from a machine-learned potential, ±0.7 kcal/mol)

| radical | anion | electron affinity (kcal/mol) |
| --- | --- | --- |
| COC(=O)c1cccc(C(C)(C)C)c1[N]C(C)=O | COC(=O)c1cccc(C(C)(C)C)c1[N-]C(C)=O | 67.0 |
| [CH2]C(=O)Nc1c(C(=O)OC)cccc1C(C)(C)C | [CH2-]C(=O)Nc1c(C(=O)OC)cccc1C(C)(C)C | 48.3 |
| COC(=O)c1cccc(C(C)=O)c1[S] | COC(=O)c1cccc(C(C)=O)c1[S-] | 64.5 |